Bonds broken and formed (calculated, isolated molecules, 298.15 K, bond dissociation enthalpies in kcal/mol, ±0.5 kcal/mol)

C=CCOC(=O)C(O)Br + N → NCOC(=O)C(O)Br + C=C; broken C-C in C=CCOC(=O)C(O)Br 100.6, N-H in N 107.2; formed C-N in NCOC(=O)C(O)Br 92.1, C-H in C=C 110.5; ΔH 207.8 - 202.6 = 5.2 kcal/mol